Enthalpies of isomers, computed (isolated molecules, 298.15 K, ±1.2 kJ/mol)

C17H27N2P:

isomer	relative enthalpy (kJ/mol)
CCc1c(/C=N\C2CCCCC2)ccc(P(C)C)c1N	18.6
CCc1c(/C=N/C2CCCCC2)ccc(P(C)C)c1N	0.0

C3H3FN2O:

isomer	relative enthalpy (kJ/mol)
N#C/C(CF)=N\O	177.0
Nc1cc(F)no1	103.7
Oc1cc(F)n[nH]1	36.4
Nc1coc(F)n1	13.5
Nc1nc(F)co1	0.0

C13H16O:

isomer	relative enthalpy (kJ/mol)
CC(=O)C/C=C\CCc1ccccc1	3.9
CC(=O)C/C=C/CCc1ccccc1	0.0

C12H21BN2O7:

isomer	relative enthalpy (kJ/mol)
O=C(O)[C@@]1(N[C@@H]2N[C@@H]3[C@@H](CCC[C@H]3B(O)O)CO2)CO[C@H]1O	24.7
O=C(O)[C@@]1(N[C@@H]2N[C@@H]3[C@@H](CCC[C@@H]3B(O)O)CO2)CO[C@@H]1O	16.5
O=C(O)[C@@]1(N[C@@H]2N[C@H]3[C@@H](CCC[C@@H]3B(O)O)CO2)CO[C@@H]1O	6.1
O=C(O)[C@@]1(N[C@@H]2N[C@@H]3[C@H](CCC[C@H]3B(O)O)CO2)CO[C@H]1O	0.0

C15H24N4:

isomer	relative enthalpy (kJ/mol)
c1cnc(CN[C@@H]2CNCC[C@@H]3CCCC[C@@H]32)cn1	14.7
c1cnc(CN[C@@H]2CNCC[C@H]3CCCC[C@H]32)cn1	10.7
c1cnc(CN[C@@H]2CNCC[C@@H]3CCCC[C@H]32)cn1	2.5
c1cnc(CN[C@@H]2CNCC[C@H]3CCCC[C@@H]32)cn1	0.0

C6H11NO2S:

isomer	relative enthalpy (kJ/mol)
CS[C@@H]1CC[C@H]([N+](=O)[O-])C1	2.4
CS[C@@H]1CC[C@@H]([N+](=O)[O-])C1	0.0